Bond strengths (calculated, isolated molecules, 298.15 K, from a machine-learned potential, ±0.5 kcal/mol)

C=CC1CC(C2CC2)CCC1=O

bond: radicals formed, bond dissociation enthalpy (kcal/mol)
C-H: [CH]=CC1CC(C2CC2)CCC1=O + [H] (hydrogen atom), 110.9
C-H: C=CC1CC(C2[CH]C2)CCC1=O + [H] (hydrogen atom), 108.9
C-H: C=[C]C1CC(C2CC2)CCC1=O + [H] (hydrogen atom), 108.4
C-H: C=CC1CC([C]2CC2)CCC1=O + [H] (hydrogen atom), 106.7
C-H: C=CC1[CH]C(C2CC2)CCC1=O + [H] (hydrogen atom), 99.6
C-H: C=CC1CC(C2CC2)[CH]CC1=O + [H] (hydrogen atom), 99.0
C-C: C=CC1C[CH]CCC1=O + [CH]1CC1, 98.5
C-H: C=CC1C[C](C2CC2)CCC1=O + [H] (hydrogen atom), 96.3
C-H: C=CC1CC(C2CC2)C[CH]C1=O + [H] (hydrogen atom), 91.6
C-C: [CH]=C (vinyl radical) + O=C1[CH]CC(C2CC2)CC1, 91.1
C-H: C=C[C]1CC(C2CC2)CCC1=O + [H] (hydrogen atom), 78.7

C=CC1CC(C=O)CCC1=O

C-H: [CH]=CC1CC(C=O)CCC1=O + [H] (hydrogen atom), 111.1
C-H: C=[C]C1CC(C=O)CCC1=O + [H] (hydrogen atom), 109.4
C-H: C=CC1[CH]C(C=O)CCC1=O + [H] (hydrogen atom), 99.2
C-H: C=CC1CC(C=O)[CH]CC1=O + [H] (hydrogen atom), 98.8
C-H: C=CC1CC(C=O)C[CH]C1=O + [H] (hydrogen atom), 91.8
C-C: [CH]=C (vinyl radical) + O=CC1C[CH]C(=O)CC1, 91.6
C-H: C=CC1CC([C]=O)CCC1=O + [H] (hydrogen atom), 89.4
C-H: C=CC1C[C](C=O)CCC1=O + [H] (hydrogen atom), 87.5
C-C: C=CC1C[CH]CCC1=O + [CH]=O (formyl radical), 82.3
C-H: C=C[C]1CC(C=O)CCC1=O + [H] (hydrogen atom), 79.4

C=CC1CC(CC)CCC1=O

C-H: [CH]=CC1CC(CC)CCC1=O + [H] (hydrogen atom), 110.9
C-H: C=[C]C1CC(CC)CCC1=O + [H] (hydrogen atom), 107.9
C-H: [CH2]CC1CCC(=O)C(C=C)C1 + [H] (hydrogen atom), 101.5
C-H: C=CC1[CH]C(CC)CCC1=O + [H] (hydrogen atom), 98.9
C-H: C=CC1CC([CH]C)CCC1=O + [H] (hydrogen atom), 98.7
C-H: C=CC1CC(CC)[CH]CC1=O + [H] (hydrogen atom), 98.7
C-H: C=CC1C[C](CC)CCC1=O + [H] (hydrogen atom), 97.5
C-H: C=CC1CC(CC)C[CH]C1=O + [H] (hydrogen atom), 91.5
C-C: [CH]=C (vinyl radical) + CCC1C[CH]C(=O)CC1, 91.0
C-C: [CH2]C1CCC(=O)C(C=C)C1 + [CH3] (methyl radical), 89.7
C-C: C=CC1C[CH]CCC1=O + [CH2]C (ethyl radical), 87.9
C-H: C=C[C]1CC(CC)CCC1=O + [H] (hydrogen atom), 78.7

C=CC1CC(CN)CCC1=O

C-H: [CH]=CC1CC(CN)CCC1=O + [H] (hydrogen atom), 110.9
C-H: C=[C]C1CC(CN)CCC1=O + [H] (hydrogen atom), 107.9
C-H: C=CC1[CH]C(CN)CCC1=O + [H] (hydrogen atom), 99.3
N-H: C=CC1CC(C[NH])CCC1=O + [H] (hydrogen atom), 99.2
C-H: C=CC1CC(CN)[CH]CC1=O + [H] (hydrogen atom), 98.8
C-H: C=CC1C[C](CN)CCC1=O + [H] (hydrogen atom), 97.7
C-H: C=CC1CC([CH]N)CCC1=O + [H] (hydrogen atom), 92.2
C-H: C=CC1CC(CN)C[CH]C1=O + [H] (hydrogen atom), 91.8
C-C: [CH]=C (vinyl radical) + NCC1C[CH]C(=O)CC1, 91.1
C-N: [CH2]C1CCC(=O)C(C=C)C1 + [NH2] (amino radical), 86.1
C-C: C=CC1C[CH]CCC1=O + [CH2]N, 81.7
C-H: C=C[C]1CC(CN)CCC1=O + [H] (hydrogen atom), 78.7

C=CC1CC(CO)CCC1=O

C-H: [CH]=CC1CC(CO)CCC1=O + [H] (hydrogen atom), 110.9
C-H: C=[C]C1CC(CO)CCC1=O + [H] (hydrogen atom), 108.0
O-H: C=CC1CC(C[O])CCC1=O + [H] (hydrogen atom), 104.9
C-H: C=CC1[CH]C(CO)CCC1=O + [H] (hydrogen atom), 99.6
C-H: C=CC1CC(CO)[CH]CC1=O + [H] (hydrogen atom), 99.3
C-H: C=CC1C[C](CO)CCC1=O + [H] (hydrogen atom), 98.3
C-H: C=CC1CC([CH]O)CCC1=O + [H] (hydrogen atom), 95.2
C-O: [CH2]C1CCC(=O)C(C=C)C1 + [OH] (hydroxyl radical), 94.6
C-H: C=CC1CC(CO)C[CH]C1=O + [H] (hydrogen atom), 92.0
C-C: [CH]=C (vinyl radical) + O=C1[CH]CC(CO)CC1, 91.2
C-C: C=CC1C[CH]CCC1=O + [CH2]O, 86.0
C-H: C=C[C]1CC(CO)CCC1=O + [H] (hydrogen atom), 78.8

C=CC1CC(Cc2ccccc2)CCC1=O

C-H: C=CC1CC(Cc2cc[c]cc2)CCC1=O + [H] (hydrogen atom), 113.0
C-H: C=CC1CC(Cc2c[c]ccc2)CCC1=O + [H] (hydrogen atom), 112.5
C-H: C=CC1CC(Cc2[c]cccc2)CCC1=O + [H] (hydrogen atom), 112.3
C-H: [CH]=CC1CC(Cc2ccccc2)CCC1=O + [H] (hydrogen atom), 110.9
C-H: C=[C]C1CC(Cc2ccccc2)CCC1=O + [H] (hydrogen atom), 108.4
C-C: [CH2]C1CCC(=O)C(C=C)C1 + [c]1ccccc1 (phenyl radical), 103.8
C-H: C=CC1[CH]C(Cc2ccccc2)CCC1=O + [H] (hydrogen atom), 99.4
C-H: C=CC1CC(Cc2ccccc2)[CH]CC1=O + [H] (hydrogen atom), 99.1
C-H: C=CC1C[C](Cc2ccccc2)CCC1=O + [H] (hydrogen atom), 97.7
C-H: C=CC1CC(Cc2ccccc2)C[CH]C1=O + [H] (hydrogen atom), 91.8
C-C: [CH]=C (vinyl radical) + O=C1[CH]CC(Cc2ccccc2)CC1, 91.1
C-H: C=CC1CC([CH]c2ccccc2)CCC1=O + [H] (hydrogen atom), 88.6
C-H: C=C[C]1CC(Cc2ccccc2)CCC1=O + [H] (hydrogen atom), 78.7
C-C: C=CC1C[CH]CCC1=O + [CH2]c1ccccc1 (benzyl radical), 77.5

C=CC1CC(N)CCC1=O

C-H: [CH]=CC1CC(N)CCC1=O + [H] (hydrogen atom), 111.4
C-H: C=[C]C1CC(N)CCC1=O + [H] (hydrogen atom), 109.2
N-H: C=CC1CC([NH])CCC1=O + [H] (hydrogen atom), 101.4
C-H: C=CC1CC(N)[CH]CC1=O + [H] (hydrogen atom), 100.0
C-H: C=CC1[CH]C(N)CCC1=O + [H] (hydrogen atom), 99.9
C-H: C=CC1CC(N)C[CH]C1=O + [H] (hydrogen atom), 92.0
C-H: C=CC1C[C](N)CCC1=O + [H] (hydrogen atom), 91.4
C-C: [CH]=C (vinyl radical) + NC1C[CH]C(=O)CC1, 91.3
C-N: C=CC1C[CH]CCC1=O + [NH2] (amino radical), 86.7
C-H: C=C[C]1CC(N)CCC1=O + [H] (hydrogen atom), 78.8

C=CC1CC(OC)CCC1=O

C-H: [CH]=CC1CC(OC)CCC1=O + [H] (hydrogen atom), 110.4
C-H: C=[C]C1CC(OC)CCC1=O + [H] (hydrogen atom), 108.9
C-H: C=CC1CC(OC)[CH]CC1=O + [H] (hydrogen atom), 99.1
C-H: C=CC1[CH]C(OC)CCC1=O + [H] (hydrogen atom), 98.7
C-H: C=CC1C[C](OC)CCC1=O + [H] (hydrogen atom), 96.3
C-H: [CH2]OC1CCC(=O)C(C=C)C1 + [H] (hydrogen atom), 96.3
C-H: C=CC1CC(OC)C[CH]C1=O + [H] (hydrogen atom), 92.2
C-C: [CH]=C (vinyl radical) + COC1C[CH]C(=O)CC1, 91.2
C-O: C=CC1C[CH]CCC1=O + C[O] (methoxy radical), 86.6
C-O: C=CC1CC([O])CCC1=O + [CH3] (methyl radical), 84.4
C-H: C=C[C]1CC(OC)CCC1=O + [H] (hydrogen atom), 78.8